Computed electron affinities of radicals (gas phase, 298.15 K, from a machine-learned potential, ±2 kJ/mol)

| radical | anion | electron affinity (kJ/mol) |
| --- | --- | --- |
| CS(=O)[CH]C(O)(O)c1ccco1 | CS(=O)[CH-]C(O)(O)c1ccco1 | 203 |
| CS(=O)[CH]C(O)(O)c1ccccc1 | CS(=O)[CH-]C(O)(O)c1ccccc1 | 218 |
| [CH2]C(=O)NC(O)(O)CSC | [CH2-]C(=O)NC(O)(O)CSC | 220 |
| [CH2]S(=O)CC(O)(O)c1ccco1 | [CH2-]S(=O)CC(O)(O)c1ccco1 | 222 |
| [CH2]S(=O)CC(O)(O)c1ccccc1 | [CH2-]S(=O)CC(O)(O)c1ccccc1 | 222 |
| [CH2]C(=O)OC(O)(O)CSC | [CH2-]C(=O)OC(O)(O)CSC | 243 |
| CSCC([O])(O)C(N)=O | CSCC([O-])(O)C(N)=O | 286 |
| CS(=O)CC([O])(O)c1ccco1 | CS(=O)CC([O-])(O)c1ccco1 | 313 |
| CS(=O)CC([O])(O)c1ccccc1 | CS(=O)CC([O-])(O)c1ccccc1 | 314 |
| CSCC([O])(O)NC(C)=O | CSCC([O-])(O)NC(C)=O | 322 |
| CSCC(O)(O)C([NH])=O | CSCC(O)(O)C([NH-])=O | 349 |